## Acidities, calculated (gas phase, 298.15 K, ±0.4 kcal/mol)

### OCCC(F)Cl

ion formed,atom,deprotonation enthalpy (kcal/mol)
[O-]CCC(F)Cl,O,365.5

### C#Cc1cnon1

ion formed,atom,deprotonation enthalpy (kcal/mol)
[C-]#Cc1cnon1,C,357.6

### COC(=O)C=CO

ion formed,atom,deprotonation enthalpy (kcal/mol)
COC(=O)C=C[O-],O,342.3